Conformers of C=CC(=N)Cc1cccs1 (computed, gas phase, atoms numbered as in the SMILES, hydrogens last, ±0.4 kJ/mol):

conformer: shape, relative energy (kJ/mol)
1: C1-C2-C3-N4 180°; C2-C3-C5-C6 -178°; C3-C5-C6-C7 -89°, 0.00
2: C1-C2-C3-N4 178°; C2-C3-C5-C6 74°; C3-C5-C6-C7 34°, 5.18
3: C1-C2-C3-N4 180°; C2-C3-C5-C6 71°; C3-C5-C6-C7 -135°, 5.85
4: C1-C2-C3-N4 -7°; C2-C3-C5-C6 65°; C3-C5-C6-C7 36°, 11.56